A molecule relaxed and distorted, computed positions (bohr). Atoms in the order of the SMILES, hydrogens last

# O=[N+]([O-])/C=C\OC(F)(F)F

Relaxed:
Positions:
O1 -0.522 -0.527 -6.483
N2 0.309 -0.420 -4.321
O3 2.501 -0.790 -3.709
C4 -1.520 0.205 -2.397
C5 -1.059 0.311 0.073
O6 1.219 -0.157 1.152
C7 1.245 -0.032 3.724
F8 0.575 2.246 4.546
F9 -0.342 -1.694 4.743
F10 3.549 -0.532 4.471
H11 -3.372 0.588 -3.135
H12 -2.589 0.800 1.335

0.0683 hartree higher:
Positions:
O1 -0.522 -0.527 -6.483
N2 0.309 -0.420 -4.321
O3 3.159 -0.901 -3.523
C4 -1.520 0.205 -2.397
C5 -1.059 0.311 0.073
O6 1.219 -0.157 1.152
C7 1.245 -0.032 3.724
F8 0.575 2.246 4.546
F9 -0.342 -1.694 4.743
F10 3.549 -0.532 4.471
H11 -3.372 0.588 -3.135
H12 -2.589 0.800 1.335